Conformers of O=S(=O)(Nc1nnn[nH]1)[C@H]1NCN[C@]23SCC[C@H]2NC[C@H]13, computed (gas phase, atoms numbered as in the SMILES, hydrogens last, ±0.4 kJ/mol)

conformer	shape	ΔE (kJ/mol)
1	O1-S2-N4-C5 -43°; S2-N4-C5-N6 -141°; O1-S2-C10-N11 175°; hydrogen bond N9-H···O1 2.21 Å	0.0
2	O1-S2-N4-C5 -172°; S2-N4-C5-N6 -142°; O1-S2-C10-N11 -177°; S2 on C10 equatorial; S15 on C14 equatorial; C18 on C14 axial; C20 on C21 equatorial; hydrogen bond N9-H···O3 2.26 Å	1.0
3	O1-S2-N4-C5 -175°; S2-N4-C5-N6 -138°; O1-S2-C10-N11 -51°; hydrogen bond N9-H···O3 2.24 Å	1.1
4	O1-S2-N4-C5 -31°; S2-N4-C5-N6 -170°; O1-S2-C10-N11 -75°; S2 on C10 axial; S15 on C14 axial; C18 on C14 equatorial; C20 on C21 axial	3.2
5	O1-S2-N4-C5 -168°; S2-N4-C5-N6 -144°; O1-S2-C10-N11 -161°; hydrogen bond N9-H···O3 2.21 Å	13.8